**Deprotonation enthalpies (computed, gas phase, 298.15 K, ±0.02 eV)**

**NCc1cccc2ccc(C=O)cc12**

ion formed: atom, deprotonation enthalpy (eV)
[NH-]Cc1cccc2ccc(C=O)cc12: N, 16.506

**CC(C)C1CCN(CO)C1**

CC(C)C1CCN(C[O-])C1: O, 16.060